# Vibrations, computed (gas phase, harmonic)

## CP(C)c1cccc2cnccc12, C11H12NP

Harmonic vibrations (cm^-1): 56, 85, 150, 169, 180, 198, 230, 263, 281, 289, 379, 413, 419, 476, 517, 550, 557, 655, 680, 699, 730, 770, 807, 815, 828, 842, 846, 886, 917, 932, 954, 967, 990, 995, 1006, 1057, 1085, 1159, 1202, 1238, 1243, 1292, 1315, 1330, 1342, 1393, 1412, 1449, 1467, 1471, 1479, 1483, 1489, 1522, 1613, 1620, 1659, 3028, 3030, 3116, 3118, 3129, 3131, 3144, 3178, 3181, 3193, 3198, 3205
Zero-point energy: 529 kJ/mol
Entropy at 298.15 K (vibrations below 60 cm^-1 counted as 60): 445.8 J/(mol K)
Rotational constants (GHz): 1.231, 0.566, 0.413

## CP(C)c1cccc2cncnc12, C10H11N2P

Harmonic vibrations (cm^-1): 61, 80, 153, 161, 173, 194, 204, 220, 278, 294, 362, 413, 434, 474, 534, 549, 565, 660, 676, 697, 727, 789, 825, 827, 836, 848, 889, 926, 940, 958, 974, 1001, 1008, 1013, 1063, 1115, 1166, 1224, 1246, 1275, 1307, 1321, 1322, 1402, 1413, 1421, 1460, 1472, 1479, 1488, 1490, 1502, 1602, 1623, 1649, 3037, 3038, 3121, 3121, 3146, 3147, 3147, 3175, 3181, 3187, 3204
Zero-point energy: 498 kJ/mol
Entropy at 298.15 K (vibrations below 60 cm^-1 counted as 60): 447.5 J/(mol K)
Rotational constants (GHz): 1.098, 0.634, 0.449

## CP(C)c1ccccc1C(=O)[C@H](/C=N\O)c1noc(NO)n1, C13H15N4O4P

Harmonic vibrations (cm^-1): 16, 24, 28, 52, 54, 64, 73, 95, 96, 121, 134, 165, 181, 192, 201, 214, 225, 246, 262, 277, 301, 328, 344, 360, 383, 405, 429, 438, 479, 486, 542, 557, 605, 646, 658, 688, 702, 719, 729, 732, 752, 776, 784, 820, 834, 851, 869, 891, 898, 902, 912, 919, 930, 974, 975, 1006, 1008, 1025, 1029, 1063, 1088, 1103, 1127, 1152, 1180, 1215, 1259, 1276, 1299, 1310, 1318, 1329, 1333, 1368, 1383, 1401, 1430, 1466, 1466, 1468, 1475, 1484, 1487, 1503, 1585, 1607, 1634, 1644, 1704, 1757, 3029, 3032, 3067, 3115, 3118, 3131, 3136, 3174, 3187, 3196, 3207, 3220, 3564, 3820, 3845
Zero-point energy: 731 kJ/mol
Entropy at 298.15 K (vibrations below 60 cm^-1 counted as 60): 656.3 J/(mol K)
Rotational constants (GHz): 0.312, 0.223, 0.182